Computed enthalpies of homolysis (isolated molecules, 298.15 K, some bonds left out, ±2 kJ/mol)

COC1(OC)CCSC(Cl)(CCCc2ncccn2)C1

bond: radicals formed; enthalpy of homolysis (kJ/mol)
C-O: [CH3] + COC1([O])CCSC(Cl)(CCCc2ncccn2)C1; 353
C-O: C[O] + CO[C]1CCSC(Cl)(CCCc2ncccn2)C1; 371
C-Cl: COC1(OC)CCS[C](CCCc2ncccn2)C1 + [Cl]; 319
C-C: COC1(OC)CCS[C](Cl)C1 + [CH2]CCc1ncccn1; 343
C-C: [CH2]C1(Cl)CC(OC)(OC)CCS1 + [CH2]Cc1ncccn1; 378
C-C: [CH2]CC1(Cl)CC(OC)(OC)CCS1 + [CH2]c1ncccn1; 335
C-C: [CH2]CCC1(Cl)CC(OC)(OC)CCS1 + [c]1ncccn1; 432
C-H: [CH2]OC1(OC)CCSC(Cl)(CCCc2ncccn2)C1 + [H]; 405
C-H: COC1(OC)[CH]CSC(Cl)(CCCc2ncccn2)C1 + [H]; 416
C-H: COC1(OC)CCSC(Cl)([CH]CCc2ncccn2)C1 + [H]; 408
C-H: COC1(OC)CCSC(Cl)(C[CH]Cc2ncccn2)C1 + [H]; 406
C-H: COC1(OC)CCSC(Cl)(CC[CH]c2ncccn2)C1 + [H]; 374
C-H: COC1(OC)CCSC(Cl)(CCCc2n[c]ccn2)C1 + [H]; 445
C-H: COC1(OC)CCSC(Cl)(CCCc2nc[c]cn2)C1 + [H]; 480
C-H: COC1(OC)[CH]C(Cl)(CCCc2ncccn2)SCC1 + [H]; 413

FC(F)(F)CCc1ccncc1

C-F: [F] + F[C](F)CCc1ccncc1; 534
C-C: F[C](F)F + [CH2]Cc1ccncc1; 425
C-C: [CH2]C(F)(F)F + [CH2]c1ccncc1; 341
C-C: [CH2]CC(F)(F)F + [c]1ccncc1; 431
C-H: FC(F)(F)[CH]Cc1ccncc1 + [H]; 430
C-H: FC(F)(F)C[CH]c1ccncc1 + [H]; 376
C-H: FC(F)(F)CCc1[c]cncc1 + [H]; 474
C-H: FC(F)(F)CCc1c[c]ncc1 + [H]; 450

O=Cc1c[nH]c([N+](=O)[O-])n1

C-C: [CH]=O + O=[N+]([O-])c1n[c]c[nH]1; 436
C-H: O=[C]c1c[nH]c([N+](=O)[O-])n1 + [H]; 389
C-H: O=Cc1[c][nH]c([N+](=O)[O-])n1 + [H]; 512
N-H: O=CC1=C[N]C([N+](=O)[O-])=N1 + [H]; 433
C-N: O=Cc1c[nH][c]n1 + O=[N+][O-]; 303

O=[N+]([O-])c1ccnc(F)c1

C-F: O=[N+]([O-])c1c[c]ncc1 + [F]; 527
C-H: O=[N+]([O-])c1[c]cnc(F)c1 + [H]; 492
C-H: O=[N+]([O-])c1c[c]nc(F)c1 + [H]; 460
C-H: O=[N+]([O-])c1[c]c(F)ncc1 + [H]; 494
C-N: O=[N+][O-] + Fc1c[c]ccn1; 292

COCC(C)(C)Cc1ccccc1

C-O: [CH3] + CC(C)(C[O])Cc1ccccc1; 350
C-O: C[O] + [CH2]C(C)(C)Cc1ccccc1; 367
C-C: [CH2]OC + C[C](C)Cc1ccccc1; 357
C-C: COC[C](C)Cc1ccccc1 + [CH3]; 370
C-C: COC[C](C)C + [CH2]c1ccccc1; 323
C-C: [CH2]C(C)(C)COC + [c]1ccccc1; 438
C-H: [CH2]OCC(C)(C)Cc1ccccc1 + [H]; 402
C-H: CO[CH]C(C)(C)Cc1ccccc1 + [H]; 400
C-H: [CH2]C(C)(COC)Cc1ccccc1 + [H]; 428
C-H: COCC(C)(C)[CH]c1ccccc1 + [H]; 388
C-H: COCC(C)(C)Cc1[c]cccc1 + [H]; 470
C-H: COCC(C)(C)Cc1c[c]ccc1 + [H]; 470
C-H: COCC(C)(C)Cc1cc[c]cc1 + [H]; 472

NC(=O)C(C(=O)O)C(=O)O

C-N: [NH2] + O=[C]C(C(=O)O)C(=O)O; 457
C-C: N[C]=O + O=C(O)[CH]C(=O)O; 351
C-C: NC(=O)[CH]C(=O)O + O=[C]O; 359
C-O: NC(=O)C([C]=O)C(=O)O + [OH]; 483
N-H: [NH]C(=O)C(C(=O)O)C(=O)O + [H]; 496
C-H: NC(=O)[C](C(=O)O)C(=O)O + [H]; 371
O-H: NC(=O)C(C([O])=O)C(=O)O + [H]; 486

O=C(OC1CCNCO1)c1cccc2ccccc12

C-O: O=[C]c1cccc2ccccc12 + [O]C1CCNCO1; 397
C-O: [O]C(=O)c1cccc2ccccc12 + [CH]1CCNCO1; 374
C-C: O=[C]OC1CCNCO1 + [c]1cccc2ccccc12; 432
C-H: O=C(O[C]1CCNCO1)c1cccc2ccccc12 + [H]; 406
C-H: O=C(OC1[CH]CNCO1)c1cccc2ccccc12 + [H]; 419
C-H: O=C(OC1C[CH]NCO1)c1cccc2ccccc12 + [H]; 399
C-H: O=C(OC1CCN[CH]O1)c1cccc2ccccc12 + [H]; 408
C-H: O=C(OC1CCNCO1)c1[c]ccc2ccccc12 + [H]; 473
C-H: O=C(OC1CCNCO1)c1c[c]cc2ccccc12 + [H]; 471
C-H: O=C(OC1CCNCO1)c1cc[c]c2ccccc12 + [H]; 473
C-H: O=C(OC1CCNCO1)c1cccc2[c]cccc12 + [H]; 473
C-H: O=C(OC1CCNCO1)c1cccc2c[c]ccc12 + [H]; 472
C-H: O=C(OC1CCNCO1)c1cccc2cc[c]cc12 + [H]; 471
C-H: O=C(OC1CCNCO1)c1cccc2ccc[c]c12 + [H]; 470

Clc1ccc(N2CCCO2)cc1

C-Cl: [Cl] + [c]1ccc(N2CCCO2)cc1; 408
C-N: Clc1cc[c]cc1 + C1C[N]OC1; 335
C-H: Clc1[c]cc(N2CCCO2)cc1 + [H]; 478
C-H: Clc1c[c]c(N2CCCO2)cc1 + [H]; 469
C-H: Clc1ccc(N2[CH]CCO2)cc1 + [H]; 389
C-H: Clc1ccc(N2C[CH]CO2)cc1 + [H]; 416
C-H: Clc1ccc(N2CC[CH]O2)cc1 + [H]; 398